**Geometry (calculated, isolated molecules, Å, at the energy minimum)**

CC(=O)OC/C=N\CCl, C5H8ClNO2:

17
CC(=O)OC/C=N\CCl C5H8ClNO2
H 0.4104 -1.6115 -1.4558
H 1.8875 -2.2416 2.2920
N 1.1440 -2.0082 0.3736
O 0.6284 1.4068 0.3487
H 0.3578 3.4354 -1.1997
H 0.0664 2.2855 -2.5231
C -0.9282 -0.6534 -0.0090
H -0.9112 -0.3294 1.0262
C 0.2776 -1.4729 -0.3843
Cl -0.4099 -2.5696 2.5138
C -0.2610 2.6128 -1.5380
C -0.1390 1.4718 -0.5765
H -1.8356 -1.2235 -0.1947
C 1.0404 -1.7861 1.7962
H -1.2997 2.9227 -1.6200
O -1.0117 0.4851 -0.8785
H 0.9839 -0.7237 2.0292

Rotational constants (GHz): 3.252, 0.643, 0.636

CC(=O)OC/C=N/CN, C5H10N2O2:

19
CC(=O)OC/C=N/CN C5H10N2O2
C 0.2252 -0.6937 -2.7750
H 0.4895 0.0480 4.2983
C -0.4554 0.0685 2.3951
O 0.6515 0.4224 1.7115
H 1.0735 -1.3355 -3.0081
N 0.6631 0.2398 -1.7380
C 0.0684 0.1714 -0.6211
H -1.0020 -0.9187 4.1895
N -0.1913 -0.0318 -3.9875
C 0.4147 1.1242 0.4806
H -0.7220 -0.5565 -0.4119
H -0.3936 1.8393 0.6285
H -0.5975 -1.3226 -2.4201
C -0.0957 -0.6236 3.6738
H 0.5584 0.5538 -4.3307
H -0.9738 0.5794 -3.7960
H 0.5194 -1.4946 3.4595
O -1.5730 0.2937 2.0074
H 1.3406 1.6365 0.2441

Rotational constants (GHz): 4.906, 0.596, 0.581

CC(=O)OC/C=N\CS(C)(=O)=O, C6H11NO4S:

23
CC(=O)OC/C=N\CS(C)(=O)=O C6H11NO4S
H -2.0918 0.9800 -4.1581
S 1.8535 -1.1121 1.5372
H 1.6224 1.2158 1.6225
H 0.4322 -1.1207 3.4055
C -1.0533 1.0779 -2.3017
H -2.8848 1.9474 -2.9244
H 0.2529 -0.7345 -1.1036
H -1.1549 -1.7557 -0.8000
C -1.0917 -0.0529 0.4715
H 2.0333 -0.3932 3.7691
H 1.3869 0.5579 -0.0108
C -0.7974 -0.7304 -0.8391
C -1.9187 1.6939 -3.3567
O -1.5681 -0.0942 -1.8732
C 1.1216 0.4433 1.0429
O 3.2692 -0.9963 1.3520
H 1.8747 -2.1649 3.5951
N -0.2965 0.4671 1.3180
H -1.4390 2.5867 -3.7400
O -0.0307 1.5433 -1.8677
O 1.1256 -2.1653 0.8847
H -2.1516 0.0038 0.7135
C 1.5064 -1.1971 3.2635

Rotational constants (GHz): 2.064, 0.395, 0.386

CC(=O)OC/C=N\C[N+](=O)[O-], C5H8N2O4:

19
CC(=O)OC/C=N\C[N+](=O)[O-] C5H8N2O4
C -2.0135 0.8039 0.7945
N -1.5251 -0.4470 1.3039
C 0.8346 0.1646 0.6908
C 1.0086 -0.7055 -1.4723
C -0.2795 -0.6889 1.2313
C 1.8338 -1.5408 -2.4000
O -0.6590 1.9475 2.3401
H 0.0434 -1.6617 1.5975
O -2.5395 2.8533 1.7550
H 0.4900 1.0831 0.2292
O -0.0433 -0.1828 -1.7397
N -1.7109 1.9616 1.7230
H -3.0933 0.7897 0.7237
H 2.8632 -1.1917 -2.4012
H 1.8329 -2.5704 -2.0471
H -1.5735 1.0797 -0.1660
O 1.5905 -0.6048 -0.2574
H 1.5281 0.4041 1.4919
H 1.4124 -1.4941 -3.3971

Rotational constants (GHz): 2.678, 0.552, 0.531

CC(=O)OC/C=N/Cc1ccccc1, C11H13NO2:

27
CC(=O)OC/C=N/Cc1ccccc1 C11H13NO2
C 2.0564 -1.6972 0.9908
H 3.4663 -3.0936 -1.7520
C 2.9762 -2.3988 0.2211
H -0.6306 4.3555 1.1867
H -3.8277 1.6528 -0.1051
O -2.0887 2.4350 0.5333
H 0.5114 3.2639 0.4069
C 1.6135 -2.0159 -1.7264
H 3.8635 -2.8145 0.6772
C -0.5715 -0.7899 -1.6122
C -2.2804 0.2119 -0.4053
C -0.0988 3.4147 1.2965
H -3.2026 0.9074 1.3774
C -1.0571 2.2708 1.3896
C 0.6819 -1.3196 -0.9570
H 0.2106 -0.6032 1.0136
H -0.3235 -0.4487 -2.6181
O -0.9445 1.3149 2.1125
H 2.2271 -1.5625 2.0497
H -1.3063 -1.6013 -1.7081
H -2.8773 -0.6995 -0.5328
H 0.5383 3.4278 2.1735
N -1.1185 0.3389 -0.8840
C 2.7525 -2.5566 -1.1432
C -2.9284 1.3006 0.3975
H 1.4461 -2.1331 -2.7900
C 0.9121 -1.1598 0.4075

Rotational constants (GHz): 1.296, 0.384, 0.329

CC(=O)OC/C=N\Cc1ccccc1, C11H13NO2:

27
CC(=O)OC/C=N\Cc1ccccc1 C11H13NO2
C 1.6336 -0.4734 -0.5836
C -0.1655 -1.7022 2.1609
H 2.7150 -0.4668 -0.7161
H -0.0720 0.8679 -0.5485
C 1.0114 0.8955 -0.5039
H -3.3009 0.5073 2.5894
C -1.7359 -0.5642 3.5945
C 1.5678 2.3730 -3.8177
H -0.8657 -1.0004 -1.0995
H 0.9870 2.2985 -4.7296
C -0.3903 -1.6421 -0.3538
C -0.6050 -1.3593 3.4335
C -1.9792 -0.4549 1.2002
H -2.5142 -0.0977 0.3290
C -2.4232 -0.1131 2.4743
N 1.0679 -1.6065 -0.5033
H -0.7001 -2.6659 -0.5612
H 1.6215 3.4048 -3.4800
H 0.7152 -2.3176 2.0370
H -2.0758 -0.2973 4.5850
C -0.8499 -1.2530 1.0303
C 0.9438 1.5140 -2.7610
H -0.0661 -1.7146 4.3007
H 2.5845 2.0297 -4.0005
O 0.0470 0.7295 -2.9319
O 1.5244 1.7234 -1.5602
H 1.3246 1.3855 0.4160

Rotational constants (GHz): 1.594, 0.332, 0.316